# Enthalpies of homolysis of CC(=O)c1c(Cl)ccc(O)c1C(=O)c1cccc(SC=O)c1C, computed (gas phase, 298.15 K, from a machine-learned potential, ±0.8 kcal/mol)

bond	radicals formed	enthalpy of homolysis (kcal/mol)
C-C	[CH3] + Cc1c(SC=O)cccc1C(=O)c1c(O)ccc(Cl)c1[C]=O	85.0
C-C	C[C]=O + Cc1c(SC=O)cccc1C(=O)c1[c]c(Cl)ccc1O	92.9
C-Cl	CC(=O)c1[c]ccc(O)c1C(=O)c1cccc(SC=O)c1C + [Cl]	94.7
C-O	CC(=O)c1c(C(=O)c2cccc(SC=O)c2C)[c]ccc1Cl + [OH]	116.0
C-C	CC(=O)c1[c]c(O)ccc1Cl + Cc1c([C]=O)cccc1SC=O	102.3
C-C	CC(=O)c1c(Cl)ccc(O)c1[C]=O + Cc1[c]cccc1SC=O	97.5
C-S	CC(=O)c1c(Cl)ccc(O)c1C(=O)c1ccc[c]c1C + O=C[S]	89.4
C-S	CC(=O)c1c(Cl)ccc(O)c1C(=O)c1cccc([S])c1C + [CH]=O	68.0
C-C	CC(=O)c1c(Cl)ccc(O)c1C(=O)c1[c]c(SC=O)ccc1 + [CH3]	104.6
C-H	[CH2]C(=O)c1c(Cl)ccc(O)c1C(=O)c1cccc(SC=O)c1C + [H]	95.2
C-H	CC(=O)c1c(Cl)[c]cc(O)c1C(=O)c1cccc(SC=O)c1C + [H]	114.1
C-H	CC(=O)c1c(Cl)c[c]c(O)c1C(=O)c1cccc(SC=O)c1C + [H]	115.4
O-H	CC(=O)c1c(Cl)ccc([O])c1C(=O)c1cccc(SC=O)c1C + [H]	94.1
C-H	CC(=O)c1c(Cl)ccc(O)c1C(=O)c1[c]ccc(SC=O)c1C + [H]	113.1
C-H	CC(=O)c1c(Cl)ccc(O)c1C(=O)c1c[c]cc(SC=O)c1C + [H]	113.6
C-H	CC(=O)c1c(Cl)ccc(O)c1C(=O)c1cc[c]c(SC=O)c1C + [H]	113.4
C-H	CC(=O)c1c(Cl)ccc(O)c1C(=O)c1cccc(S[C]=O)c1C + [H]	87.9
C-H	[CH2]c1c(SC=O)cccc1C(=O)c1c(O)ccc(Cl)c1C(C)=O + [H]	90.6